# Tautomeric equilibria, calculated (gas phase, 298.15 K, machine-learned potential, ±2 kJ/mol)

tautomer A: tautomer B; ΔH (A to B) (kJ/mol); ΔG (A to B) (kJ/mol)
CC(=O)CC(O)P(C)C: CC(O)=CC(O)P(C)C; 41; 44
CC(=O)CC(O)P(C)C: C=C(O)CC(O)P(C)C; 56; 59
CC(=O)NCS(=O)(=O)NCCl: C=C(O)NCS(=O)(=O)NCCl; 100; 104
CC(=O)NCS(=O)(=O)NCCl: CC(O)=NCS(=O)(=O)NCCl; 51; 55
COC(=O)C(C)(C)CC(C)=O: C=C(O)CC(C)(C)C(=O)OC; 44; 48
COC(=O)C(C)(C)CC(C)=O: COC(=O)C(C)(C)C=C(C)O; 51; 54